Electron affinities of radicals, calculated (gas phase, 298.15 K, from a machine-learned potential, ±2 kJ/mol)

radical: anion; electron affinity (kJ/mol)
- CS(=O)(=O)COCC[NH]: CS(=O)(=O)COCC[NH-]; 139.2
- CS(=O)(=O)[CH]OCCN: CS(=O)(=O)[CH-]OCCN; 178.9
- [CH2]S(=O)(=O)COCCN: [CH2-]S(=O)(=O)COCCN; 230.5